Bond dissociation enthalpies, computed (isolated molecules, 298.15 K, ±0.5 kcal/mol)

**CC(=O)NC1CC(C=O)CO1**

bond	radicals formed	bond dissociation enthalpy (kcal/mol)
N-H	CC(=O)[N]C1CC(C=O)CO1 + hydrogen atom, [H]	107.5
C-H	CC(=O)NC1[CH]C(C=O)CO1 + hydrogen atom, [H]	99.5
C-H	[CH2]C(=O)NC1CC(C=O)CO1 + hydrogen atom, [H]	98.4
C-N	acetyl radical, C[C]=O + [NH]C1CC(C=O)CO1	96.8
C-H	CC(=O)NC1CC(C=O)[CH]O1 + hydrogen atom, [H]	96.1
C-N	CC([NH])=O + O=CC1C[CH]OC1	95.8
C-H	CC(=O)N[C]1CC(C=O)CO1 + hydrogen atom, [H]	93.9
C-H	CC(=O)NC1CC([C]=O)CO1 + hydrogen atom, [H]	90.3
C-H	CC(=O)NC1C[C](C=O)CO1 + hydrogen atom, [H]	88.9
C-C	methyl radical, [CH3] + O=[C]NC1CC(C=O)CO1	88.8
C-C	CC(=O)NC1C[CH]CO1 + formyl radical, [CH]=O	82.4

**CC(=O)NC1CC(Cl)CO1**

bond	radicals formed	bond dissociation enthalpy (kcal/mol)
N-H	CC(=O)[N]C1CC(Cl)CO1 + hydrogen atom, [H]	107.0
C-H	[CH2]C(=O)NC1CC(Cl)CO1 + hydrogen atom, [H]	98.6
C-H	CC(=O)NC1[CH]C(Cl)CO1 + hydrogen atom, [H]	98.2
C-H	CC(=O)NC1C[C](Cl)CO1 + hydrogen atom, [H]	97.9
C-N	acetyl radical, C[C]=O + [NH]C1CC(Cl)CO1	95.8
C-N	CC([NH])=O + ClC1C[CH]OC1	95.0
C-H	CC(=O)N[C]1CC(Cl)CO1 + hydrogen atom, [H]	94.1
C-H	CC(=O)NC1CC(Cl)[CH]O1 + hydrogen atom, [H]	90.0
C-C	methyl radical, [CH3] + O=[C]NC1CC(Cl)CO1	88.5
C-Cl	CC(=O)NC1C[CH]CO1 + chlorine atom, [Cl]	83.5

**CC(=O)NC1CC(N)CO1**

bond	radicals formed	bond dissociation enthalpy (kcal/mol)
N-H	CC(=O)[N]C1CC(N)CO1 + hydrogen atom, [H]	109.9
N-H	CC(=O)NC1CC([NH])CO1 + hydrogen atom, [H]	101.5
C-H	[CH2]C(=O)NC1CC(N)CO1 + hydrogen atom, [H]	100.6
C-H	CC(=O)NC1[CH]C(N)CO1 + hydrogen atom, [H]	99.7
C-N	acetyl radical, C[C]=O + [NH]C1CC(N)CO1	97.0
C-N	CC([NH])=O + NC1C[CH]OC1	96.0
C-H	CC(=O)N[C]1CC(N)CO1 + hydrogen atom, [H]	94.4
C-H	CC(=O)NC1C[C](N)CO1 + hydrogen atom, [H]	94.4
C-H	CC(=O)NC1CC(N)[CH]O1 + hydrogen atom, [H]	93.6
C-C	methyl radical, [CH3] + NC1COC(N[C]=O)C1	87.7
C-N	CC(=O)NC1C[CH]CO1 + amino radical, [NH2]	87.1

**CC(=O)NC1CC(O)CO1**

bond	radicals formed	bond dissociation enthalpy (kcal/mol)
O-H	CC(=O)NC1CC([O])CO1 + hydrogen atom, [H]	108.3
N-H	CC(=O)[N]C1CC(O)CO1 + hydrogen atom, [H]	106.9
C-H	CC(=O)NC1[CH]C(O)CO1 + hydrogen atom, [H]	99.1
C-H	CC(=O)NC1C[C](O)CO1 + hydrogen atom, [H]	99.0
C-H	[CH2]C(=O)NC1CC(O)CO1 + hydrogen atom, [H]	98.6
C-N	acetyl radical, C[C]=O + [NH]C1CC(O)CO1	97.7
C-O	CC(=O)NC1C[CH]CO1 + hydroxyl radical, [OH]	96.9
C-N	CC([NH])=O + OC1C[CH]OC1	96.3
C-H	CC(=O)NC1CC(O)[CH]O1 + hydrogen atom, [H]	94.1
C-H	CC(=O)N[C]1CC(O)CO1 + hydrogen atom, [H]	92.7
C-C	methyl radical, [CH3] + O=[C]NC1CC(O)CO1	89.3

**CC(=O)NC1CC(OC(C)=O)CO1**

bond	radicals formed	bond dissociation enthalpy (kcal/mol)
N-H	CC(=O)[N]C1CC(OC(C)=O)CO1 + hydrogen atom, [H]	108.2
C-H	CC(=O)NC1[CH]C(OC(C)=O)CO1 + hydrogen atom, [H]	100.4
C-O	CC(=O)NC1CC([O])CO1 + acetyl radical, C[C]=O	100.2
C-H	CC(=O)NC1C[C](OC(C)=O)CO1 + hydrogen atom, [H]	99.7
C-H	[CH2]C(=O)NC1CC(OC(C)=O)CO1 + hydrogen atom, [H]	98.8
C-H	[CH2]C(=O)OC1COC(NC(C)=O)C1 + hydrogen atom, [H]	98.5
C-N	acetyl radical, C[C]=O + CC(=O)OC1COC([NH])C1	95.2
C-C	CC(=O)NC1CC(O[C]=O)CO1 + methyl radical, [CH3]	94.6
C-N	CC([NH])=O + CC(=O)OC1C[CH]OC1	94.5
C-H	CC(=O)N[C]1CC(OC(C)=O)CO1 + hydrogen atom, [H]	93.1
C-H	CC(=O)NC1CC(OC(C)=O)[CH]O1 + hydrogen atom, [H]	92.3
C-O	CC(=O)NC1C[CH]CO1 + CC([O])=O	88.7
C-C	methyl radical, [CH3] + CC(=O)OC1COC(N[C]=O)C1	87.5

**CC(=O)NC1CC([N+](=O)[O-])CO1**

bond	radicals formed	bond dissociation enthalpy (kcal/mol)
N-H	CC(=O)[N]C1CC([N+](=O)[O-])CO1 + hydrogen atom, [H]	107.8
C-H	CC(=O)NC1[CH]C([N+](=O)[O-])CO1 + hydrogen atom, [H]	99.6
C-H	[CH2]C(=O)NC1CC([N+](=O)[O-])CO1 + hydrogen atom, [H]	99.5
C-N	acetyl radical, C[C]=O + [NH]C1CC([N+](=O)[O-])CO1	96.9
C-N	CC([NH])=O + O=[N+]([O-])C1C[CH]OC1	96.2
C-H	CC(=O)N[C]1CC([N+](=O)[O-])CO1 + hydrogen atom, [H]	96.1
C-H	CC(=O)NC1C[C]([N+](=O)[O-])CO1 + hydrogen atom, [H]	95.6
C-H	CC(=O)NC1CC([N+](=O)[O-])[CH]O1 + hydrogen atom, [H]	91.7
C-C	methyl radical, [CH3] + O=[C]NC1CC([N+](=O)[O-])CO1	89.0
C-N	CC(=O)NC1C[CH]CO1 + O=[N+][O-]	61.1